## Vibrations (calculated, gas phase, harmonic)

### CC[C@H]1C[C@@H](/N=N/c2nsnc2[N+](=O)[O-])CS1, C8H11N5O2S2

Vibrational wavenumbers, cm⁻¹: 17, 33, 41, 62, 71, 100, 114, 127, 158, 198, 210, 229, 249, 314, 346, 359, 390, 413, 452, 468, 511, 526, 568, 603, 639, 707, 730, 767, 775, 802, 809, 822, 882, 888, 891, 919, 934, 1003, 1034, 1067, 1081, 1095, 1109, 1135, 1153, 1169, 1242, 1256, 1270, 1278, 1328, 1341, 1354, 1367, 1375, 1381, 1398, 1420, 1435, 1482, 1487, 1504, 1507, 1513, 1529, 1572, 1616, 3025, 3037, 3040, 3047, 3060, 3069, 3074, 3106, 3112, 3121, 3131
Zero-point energy: 5.607 eV
Entropy at 298.15 K (vibrations below 60 cm^-1 counted as 60): 550.1 J/(mol K)
Rotational constants (GHz): 0.960, 0.170, 0.154

### c1ccc(CNc2cccc3ccncc23)cc1, C16H14N2

Vibrational wavenumbers, cm⁻¹: 13, 34, 51, 91, 132, 160, 179, 218, 260, 303, 356, 409, 412, 447, 457, 475, 501, 515, 555, 575, 589, 628, 665, 673, 711, 753, 759, 774, 805, 812, 841, 856, 862, 877, 903, 935, 937, 982, 990, 991, 1005, 1008, 1020, 1032, 1050, 1079, 1104, 1108, 1152, 1174, 1186, 1198, 1205, 1234, 1242, 1246, 1292, 1307, 1332, 1356, 1363, 1376, 1410, 1439, 1459, 1480, 1489, 1517, 1525, 1535, 1554, 1620, 1634, 1635, 1656, 1671, 2990, 3049, 3154, 3175, 3179, 3179, 3183, 3189, 3197, 3199, 3199, 3209, 3215, 3604
Zero-point energy: 7.123 eV
Entropy at 298.15 K (vibrations below 60 cm^-1 counted as 60): 497.0 J/(mol K)
Rotational constants (GHz): 0.959, 0.202, 0.176

### CC(=O)C1=C[C@H]2CC[C@@H]1C2, C9H12O

Vibrational wavenumbers, cm⁻¹: 58, 96, 110, 172, 255, 328, 414, 470, 480, 498, 603, 645, 719, 793, 825, 851, 858, 868, 898, 935, 951, 965, 973, 980, 1042, 1048, 1060, 1078, 1143, 1146, 1194, 1197, 1243, 1254, 1287, 1294, 1315, 1319, 1337, 1374, 1410, 1477, 1486, 1494, 1496, 1519, 1632, 1726, 3048, 3056, 3060, 3071, 3107, 3119, 3121, 3125, 3126, 3150, 3165, 3204
Zero-point energy: 5.187 eV
Entropy at 298.15 K (vibrations below 60 cm^-1 counted as 60): 389.3 J/(mol K)
Rotational constants (GHz): 2.689, 1.029, 0.919

### C#CCC[C@H](F)Cc1ccccc1, C12H13F

Vibrational wavenumbers, cm⁻¹: 30, 37, 58, 90, 107, 183, 208, 263, 283, 336, 378, 412, 445, 470, 503, 563, 628, 642, 652, 661, 713, 763, 788, 808, 861, 874, 895, 933, 959, 989, 1006, 1006, 1021, 1048, 1052, 1069, 1107, 1126, 1173, 1201, 1213, 1230, 1235, 1262, 1326, 1336, 1362, 1365, 1370, 1396, 1435, 1475, 1479, 1486, 1489, 1534, 1632, 1655, 2173, 3045, 3051, 3058, 3067, 3097, 3100, 3109, 3166, 3181, 3190, 3198, 3208, 3463
Zero-point energy: 5.872 eV
Entropy at 298.15 K (vibrations below 60 cm^-1 counted as 60): 464.4 J/(mol K)
Rotational constants (GHz): 1.861, 0.388, 0.368

### N#Cc1ccc(/C=C/C(=O)C[C@H]2CO2)cc1, C13H11NO2

Vibrational wavenumbers, cm⁻¹: 25, 38, 49, 59, 98, 119, 147, 158, 178, 208, 289, 317, 354, 406, 409, 445, 468, 514, 545, 549, 577, 654, 680, 736, 742, 795, 831, 851, 855, 870, 877, 905, 959, 972, 978, 992, 1015, 1038, 1098, 1111, 1130, 1162, 1173, 1198, 1207, 1224, 1237, 1279, 1287, 1301, 1317, 1327, 1341, 1369, 1442, 1446, 1470, 1534, 1546, 1604, 1656, 1680, 1720, 2280, 3062, 3115, 3120, 3143, 3176, 3183, 3188, 3199, 3212, 3212, 3214
Zero-point energy: 5.683 eV
Entropy at 298.15 K (vibrations below 60 cm^-1 counted as 60): 512.7 J/(mol K)
Rotational constants (GHz): 1.268, 0.214, 0.186